A relaxed molecule: calculated positions (bohr); atoms in the order of the SMILES, hydrogens last

# CSC[C@H](N)c1ccc(Cl)cc1

Aromatic bonds: C6:C7, C6:C12, C7:C8, C8:C9, C9:C11, C11:C12

Angles: C1–S2–C3 100°, S2–C3–C4 114°, C3–C4–N5 109°, C3–C4–C6 109°, N5–C4–C6 111°, C4–C6–C7 121°, C4–C6–C12 120°, C7–C6–C12 119°, C6–C7–C8 121°, C7–C8–C9 119°, C8–C9–Cl10 119°, C8–C9–C11 121°, Cl10–C9–C11 119°, C9–C11–C12 119°, C6–C12–C11 121°

C4 [C@H]: H18, N5, C6 anticlockwise seen from C3

24
CSC[C@H](N)c1ccc(Cl)cc1
C 6.578 -2.552 1.205
S 5.111 -0.647 3.614
C 1.888 -0.689 2.498
C 1.414 0.935 0.153
N 1.982 3.555 0.772
C -1.315 0.646 -0.639
C -3.216 2.074 0.500
C -5.734 1.719 -0.155
C -6.349 -0.081 -1.963
Cl -9.484 -0.523 -2.796
C -4.493 -1.523 -3.124
C -1.983 -1.143 -2.450
H 6.455 -1.670 -0.647
H 5.724 -4.422 1.148
H 8.560 -2.738 1.716
H 0.744 0.040 4.048
H 1.328 -2.640 2.139
H 2.585 0.194 -1.391
H 3.771 3.666 1.444
H 1.875 4.651 -0.789
H -2.703 3.480 1.888
H -7.210 2.825 0.717
H -5.008 -2.904 -4.533
H -0.522 -2.252 -3.358